Reaction thermochemistry (calculated, gas phase, 298.15 K, from a machine-learned potential, ±0.6 kcal/mol)

reaction: type | reaction enthalpy (kcal/mol) | ΔG (kcal/mol)
- C#CCOCC(=O)O + C -> C#CCOC + CC(=O)O: exchange of groups with methane | 2.0 | -0.7
- C#CCOCC(=O)O + CO -> C#CCOCC(=O)OC + O: esterification with methanol | -3.8 | -2.5
- C=CCC=CN + O -> C=CCCC(N)O: addition of water to the C=C bond | -11.4 | -0.1
- C=CCC=CN + C=CC=C -> NC=CCC1CC=CCC1: Diels-Alder reaction with 1,3-butadiene | -39.5 | -25.0
- CSCC1(F)CCCN1 + ClCl -> CSCC1(F)CCC(Cl)N1 + Cl: chlorination of a saturated carbon | -33.7 | -32.7
- CSCC1(F)CCCN1 + OO -> CS(=O)CC1(F)CCCN1 + O: oxidation of the sulfur atom with hydrogen peroxide | -51.9 | -50.2
- CP(C)COC(=O)O + ClCl -> CP(CCl)COC(=O)O + Cl: chlorination of a saturated carbon | -25.6 | -24.9
- CP(C)COC(=O)O + ClCl -> CP(C)C(Cl)OC(=O)O + Cl: chlorination of a saturated carbon | -28.6 | -27.9
- CC1(C=O)OCCO1 + ClCl -> CC1(C=O)OCC(Cl)O1 + Cl: chlorination of a saturated carbon | -32.6 | -31.7
- CC1(C=O)OCCO1 + CO -> COC(O)C1(C)OCCO1: addition of methanol to the carbonyl group | -15.1 | -1.6
- CC1CC(O)OC1=O + ClCl -> CC1C(=O)OC(O)C1Cl + Cl: chlorination of a saturated carbon | -27.7 | -27.0
- CC1CC(O)OC1=O -> CC1C=COC1=O + O: loss of water | 17.9 | 6.5
- CON1CC1 + ClCl -> ClCON1CC1 + Cl: chlorination of a saturated carbon | -32.5 | -31.9
- CON1CC1 + ClCl -> CON1CC1Cl + Cl: chlorination of a saturated carbon | -28.6 | -28.3
- CC(C)C=CC=C=O + Br -> CC(C)C(Br)CC=C=O: addition of hydrogen bromide to the C=C bond | -13.9 | -2.6
- CC(C)C=CC=C=O + [H][H] -> CC(C)CCC=C=O: hydrogenation of the C=C bond | -24.7 | -15.7